Calculated geometry (gas phase, Å, at the energy minimum):

41
C16H22O2S
H -1.269 1.225 -2.934
H -4.495 0.111 2.912
O 0.883 2.858 -0.023
C 1.921 -1.497 -1.852
H -0.164 1.884 2.609
H 1.379 1.055 2.532
C 3.018 -0.757 -2.299
C -3.362 0.043 1.083
H -3.328 -1.050 1.028
C 3.426 -3.026 -0.743
H 5.150 -0.560 -2.297
C -3.540 0.481 2.527
C -1.139 1.268 -1.852
C 0.367 0.514 0.038
H 1.279 -3.200 -0.724
H -2.036 1.676 0.700
H 1.003 1.220 -1.889
C -0.854 -0.120 0.712
C 4.514 -2.278 -1.175
H -0.709 -0.168 1.788
C 0.828 1.917 2.157
H 5.518 -2.579 -0.912
C 0.194 0.621 -1.476
C -2.330 0.634 -1.141
H -1.073 2.321 -1.574
H -3.565 1.569 2.580
H 1.325 2.839 2.443
H -3.240 1.180 -1.402
C 0.704 1.867 0.654
H 1.239 -0.115 0.254
H -2.469 -0.398 -1.480
H 2.857 0.113 -2.921
H -4.266 0.348 0.548
O -2.479 0.091 3.393
H -0.949 -1.147 0.347
C 4.307 -1.141 -1.951
C -2.142 0.631 0.375
C 2.132 -2.633 -1.071
S 0.271 -1.021 -2.280
H 3.580 -3.911 -0.141
H -2.487 -0.866 3.456
SMILES: CC(=O)[C@H]1C[C@H](CCO)CC[C@@H]1Sc1ccccc1